Calculated reaction enthalpies from bond strengths (isolated molecules, 298.15 K, bond dissociation enthalpies in kcal/mol, from a machine-learned potential, ±0.5 kcal/mol):

CC(C=O)C(N)=O + ClCl -> CC(Cl)C(N)=O + O=CCl; broken C-C in CC(C=O)C(N)=O 76.7, Cl-Cl in ClCl 57.8; formed C-Cl in CC(Cl)C(N)=O 78.3, C-Cl in O=CCl 82.9; ΔH 134.5 - 161.2 = -26.7 kcal/mol

ClCBBr + N -> NBr + BCCl; broken Br-B in ClCBBr 105.8, N-H in N 107.2; formed Br-N in NBr 52.1, B-H in BCCl 105.3; ΔH 213.0 - 157.4 = 55.6 kcal/mol

CC(=O)NC1CC1N + Cl -> NC1CC1NC(=O)CCl + [H][H]; broken C-H in CC(=O)NC1CC1N 98.3, Cl-H in Cl 103.0; formed C-Cl in NC1CC1NC(=O)CCl 80.2, H-H in [H][H] 104.1; ΔH 201.3 - 184.3 = 17.0 kcal/mol